Computed proton affinities (isolated molecules, 298.15 K, ±0.5 kcal/mol)

OCc1ccc2nc(Br)[nH]c2c1:

ion formed	atom	proton affinity (kcal/mol)
OCc1ccc2[nH+]c(Br)[nH]c2c1	N	226.0
[OH2+]Cc1ccc2nc(Br)[nH]c2c1	O	192.7

O=C(O)C1CC=CCC1:

ion formed	atom	proton affinity (kcal/mol)
OC(=[OH+])C1CC=CCC1	O	201.0

C=C(C)CNC(=O)C(N)F:

ion formed	atom	proton affinity (kcal/mol)
C=C(C)CNC(=[OH+])C(N)F	O	215.3
C=C(C)CNC(=O)C([NH3+])F	N	210.1

Cc1ccc(C2C=CCCC2OC(F)(F)F)cc1:

ion formed	atom	proton affinity (kcal/mol)
Cc1ccc(C2C=CCCC2[OH+]C(F)(F)F)cc1	O	184.1

CC(=O)OC(C)C=O:

ion formed	atom	proton affinity (kcal/mol)
CC(=[OH+])OC(C)C=O	O	199.5
CC(=O)[OH+]C(C)C=O	O	185.0

O=[N+]([O-])C1C=N1:

ion formed	atom	proton affinity (kcal/mol)
O=[N+]([O-])C1C=[NH+]1	N	171.8

CC1CCCc2cc(Cl)c(C=NO)c(NN)c21:

ion formed	atom	proton affinity (kcal/mol)
CC1CCCc2cc(Cl)c(C=NO)c([NH2+]N)c21	N	225.6
CC1CCCc2cc(Cl)c(C=[NH+]O)c(NN)c21	N	225.1
CC1CCCc2cc(Cl)c(C=NO)c(N[NH3+])c21	N	223.0

CCNC(=O)NCF:

ion formed	atom	proton affinity (kcal/mol)
CCNC(=[OH+])NCF	O	211.7

CSc1ccncc1C=O:

ion formed	atom	proton affinity (kcal/mol)
CSc1cc[nH+]cc1C=O	N	224.0
CSc1ccncc1C=[OH+]	O	202.9

C=COC(C=CC(C)C)CO:

ion formed	atom	proton affinity (kcal/mol)
C=C[OH+]C(C=CC(C)C)CO	O	201.1
C=COC(C=CC(C)C)C[OH2+]	O	196.2

COCC(O)(O)CC(N)=O:

ion formed	atom	proton affinity (kcal/mol)
COCC(O)(O)CC(N)=[OH+]	O	220.8

COOCCCO:

ion formed	atom	proton affinity (kcal/mol)
COOCCC[OH2+]	O	206.5
CO[OH+]CCCO	O	204.7